Proton affinities, computed (gas phase, 298.15 K, from a machine-learned potential, ±0.5 kcal/mol)

C=Cc1nc(Br)co1

ion formed: atom, proton affinity (kcal/mol)
C=Cc1[nH+]c(Br)co1: N, 211.8

S=CC1CC1

[SH+]=CC1CC1: S, 203.6

COC1(F)SC1[N+](=O)[O-]

C[OH+]C1(F)SC1[N+](=O)[O-]: O, 165.1